Computed electron affinities of radicals (isolated molecules, 298.15 K, ±2 kJ/mol)

| radical | anion | electron affinity (kJ/mol) |
| --- | --- | --- |
| O=C[CH]OC(=O)c1cccc(O)c1 | O=C[CH-]OC(=O)c1cccc(O)c1 | 211 |
| [O]c1cccc(C(=O)OCC=O)c1 | O=CCOC(=O)c1cccc([O-])c1 | 269 |
| NCC=CC(=O)[CH]Cl | NCC=CC(=O)[CH-]Cl | 215 |
| NCOC(=O)[N]CC1CC1 | NCOC(=O)[N-]CC1CC1 | 259 |
| C=CCC([O])CS(C)(=O)=O | C=CCC([O-])CS(C)(=O)=O | 287 |
| C=CCC(O)[CH]S(C)(=O)=O | C=CCC(O)[CH-]S(C)(=O)=O | 236 |
| [CH2]S(=O)(=O)CC(O)CC=C | C=CCC(O)CS([CH2-])(=O)=O | 247 |
| [NH]c1cccc(N)c1 | [NH-]c1cccc(N)c1 | 152 |
| [NH]Cc1cc(C=O)[nH]n1 | [NH-]Cc1cc(C=O)[nH]n1 | 111 |
| NCC1=N[N]C(C=O)=C1 | NCc1cc(C=O)[n-]n1 | 360 |
| CSC1CO[C](C(=O)O)C1 | CSC1CO[C-](C(=O)O)C1 | 140 |
| CSC1COC(C([O])=O)C1 | CSC1COC(C(=O)[O-])C1 | 362 |